A distorted molecule: computed positions (Å) and forces (eV/Å, ±0.009); atoms in the order of the SMILES, hydrogens last

## COC(=O)[C@@H]1CC[C@H](S)CC1

Energy above the relaxed shape: 4.333 eV

atom x y z Fx Fy Fz
C1 0.574 3.463 -0.767 -0.636 -2.741 0.747
O2 0.954 1.968 -0.493 2.301 6.701 1.946
C3 0.364 1.091 -1.113 -7.897 0.220 -6.378
O4 -0.672 1.333 -1.979 5.149 -1.373 4.150
C5 0.912 -0.165 -0.767 4.866 -4.844 0.079
C6 0.120 -1.428 -1.114 -4.942 6.817 -4.140
C7 -1.201 -1.470 -0.375 2.326 0.618 2.080
C8 -0.773 -1.564 1.083 -0.223 0.337 2.669
S9 -2.248 -1.665 2.271 0.031 -1.007 -1.514
C10 0.214 -0.419 1.630 -6.142 2.265 -9.486
C11 1.447 -0.319 0.715 -4.942 5.219 -0.542
H12 1.274 4.036 -0.198 0.597 0.048 0.175
H13 -0.413 3.511 -0.285 0.251 0.366 -0.827
H14 0.633 3.617 -1.839 -0.343 0.032 0.173
H15 1.967 -0.293 -1.366 -2.426 0.663 0.808
H16 -0.233 -1.256 -2.230 1.013 -0.466 1.782
H17 0.658 -2.228 -1.106 3.168 -4.924 0.523
H18 -1.813 -0.609 -0.469 -0.027 1.312 -0.392
H19 -1.829 -2.211 -0.742 -0.842 -2.001 -0.123
H20 -0.172 -2.403 1.358 -0.001 -1.355 -0.544
H21 -2.900 -2.698 1.553 0.761 1.226 0.895
H22 -0.532 0.494 1.656 1.764 -0.880 -0.557
H23 0.480 -0.446 2.513 2.379 -1.437 8.774
H24 1.817 -1.210 0.853 3.083 -4.480 0.238
H25 1.977 0.539 1.120 0.735 -0.319 -0.532

Bond to hydrogen, length, relaxed length, force on H away from its neighbour:
C1–H12 1.069 1.083 0.510
C1–H13 1.099 1.088 -0.572
C1–H14 1.085 1.085 -0.185
C5–H15 1.220 1.095 -2.564
C6–H16 1.183 1.089 -2.051
C6–H17 0.964 1.093 5.858
C7–H18 1.061 1.091 1.115
C7–H19 1.038 1.091 1.981
C8–H20 1.068 1.093 0.924
S9–H21 1.417 1.338 -1.697
C10–H22 1.179 1.095 -1.809
C10–H23 0.923 1.091 9.125
C11–H24 0.975 1.093 5.300
C11–H25 1.087 1.087 -0.092